Enthalpies of homolysis of O=C1OCC([N+](=O)[O-])C1CCO, computed (gas phase, 298.15 K, machine-learned potential, ±0.5 kcal/mol):

bond  radicals formed                                          enthalpy of homolysis (kcal/mol)
C-N   O=C1OC[CH]C1CCO + O=[N+][O-]                             59.0
C-C   [CH2]C1C(=O)OCC1[N+](=O)[O-] + [CH2]O                    90.1
C-C   O=C1[CH]C([N+](=O)[O-])CO1 + [CH2]CO                     90.1
C-H   O=C1OCC([N+](=O)[O-])[C]1CCO + hydrogen atom ([H])       92.4
C-H   O=C1OC[C]([N+](=O)[O-])C1CCO + hydrogen atom ([H])       94.5
C-H   O=C1OCC([N+](=O)[O-])C1C[CH]O + hydrogen atom ([H])      95.8
C-O   [CH2]CC1C(=O)OCC1[N+](=O)[O-] + hydroxyl radical ([OH])  96.3
C-H   O=C1O[CH]C([N+](=O)[O-])C1CCO + hydrogen atom ([H])      97.4
C-H   O=C1OCC([N+](=O)[O-])C1[CH]CO + hydrogen atom ([H])      100.5
O-H   [O]CCC1C(=O)OCC1[N+](=O)[O-] + hydrogen atom ([H])       106.7